## Reaction enthalpies from bond strengths (calculated, gas phase, 298.15 K, bond dissociation enthalpies in kcal/mol, from a machine-learned potential, ±0.4 kcal/mol)

CCC(Br)CC + C (methane) -> CCC(C)CC + Br (hydrogen bromide)
Broken: C-Br in CCC(Br)CC 72.0, C-H in C (methane) 104.7
Formed: C-C in CCC(C)CC 87.4, Br-H in Br (hydrogen bromide) 87.2
ΔH = 176.7 - 174.6 = 2.1 kcal/mol

CCC(Br)CN + N (ammonia) -> CN (methylamine) + CC(Br)CN
Broken: C-C in CCC(Br)CN 87.9, N-H in N (ammonia) 107.2
Formed: C-N in CN (methylamine) 84.2, C-H in CC(Br)CN 99.8
ΔH = 195.1 - 184.0 = 11.1 kcal/mol

CCC(Br)COC + O (water) -> CCC(O)Br + COC (dimethyl ether)
Broken: C-C in CCC(Br)COC 86.3, O-H in O (water) 118.6
Formed: C-O in CCC(O)Br 96.9, C-H in COC (dimethyl ether) 96.1
ΔH = 204.9 - 193.0 = 11.9 kcal/mol

CCC(S)Br + CCl (chloromethane) -> C (methane) + CCC(S)(Cl)Br
Broken: H-C in CCC(S)Br 92.6, C-Cl in CCl (chloromethane) 83.6
Formed: H-C in C (methane) 104.7, C-Cl in CCC(S)(Cl)Br 72.5
ΔH = 176.2 - 177.2 = -1.0 kcal/mol

CN(C)CCCBr + F (hydrogen fluoride) -> CN(C)CCC(F)Br + [H][H] (hydrogen)
Broken: C-H in CN(C)CCCBr 99.3, F-H in F (hydrogen fluoride) 136.3
Formed: C-F in CN(C)CCC(F)Br 112.5, H-H in [H][H] (hydrogen) 104.1
ΔH = 235.6 - 216.6 = 19.0 kcal/mol